Geometry, computed (gas phase, Å, at the energy minimum)

26
C10H10F3NOS
C -3.219 -0.716 0.420
C 2.911 1.584 -0.152
F 2.295 2.723 1.833
C -1.686 1.038 1.039
F 3.359 0.860 2.045
C -2.215 -1.327 -0.335
H -1.329 -4.194 -2.509
N 0.570 1.063 0.261
C -0.687 0.426 0.284
C -2.947 0.461 1.100
H 3.774 1.075 -0.572
S -2.645 -2.815 -1.162
C 3.240 1.939 1.273
F 4.388 2.616 1.341
H 0.630 1.900 0.815
H -0.315 -3.436 -1.269
H -0.154 -1.205 -0.983
H -3.723 0.934 1.684
H -1.476 1.954 1.575
O 1.833 -0.351 -1.019
C -1.114 -3.266 -1.985
H 2.754 2.514 -0.697
H -4.204 -1.161 0.472
C 1.718 0.651 -0.341
C -0.944 -0.757 -0.409
H -0.816 -2.510 -2.708

Structure: CSc1cccc(NC(=O)CC(F)(F)F)c1

31
C10H19NS
H -2.133 0.822 -0.049
S -1.918 -3.153 0.070
C -0.474 -0.387 -0.722
C -0.527 2.155 -0.525
H 1.235 3.300 -0.855
H 0.751 -2.105 -0.421
C 1.252 -0.732 1.147
H 2.758 2.331 0.511
H -0.810 0.766 1.085
C -0.769 -2.175 1.065
H -3.065 -1.074 -0.242
H -1.040 -1.596 -2.265
H -0.241 -2.875 1.712
H 2.509 -0.042 -0.482
C -2.518 -1.737 -0.912
H -0.867 2.955 0.137
H -0.983 2.344 -1.500
H 3.154 0.208 1.116
C 1.830 1.757 0.513
H 1.329 2.006 1.453
C 0.994 2.251 -0.674
H -3.220 -2.143 -1.636
C -1.046 0.827 0.022
C 2.235 0.272 0.530
H -1.342 -1.501 1.707
N -1.494 -0.988 -1.594
C 0.224 -1.386 0.216
H 0.291 -0.029 -1.410
H 1.827 -1.547 1.594
H 1.321 1.722 -1.573
H 0.737 -0.249 1.983

Structure: C1CCC[C@@H]2NCSC[C@@H]2CC1

31
C10H19NS
H -1.590 0.617 -1.432
H -1.589 -1.579 1.630
H 1.343 0.928 2.502
C 0.577 -1.213 -1.795
H -0.511 2.783 -1.032
H 0.844 2.346 -2.047
C 0.833 1.392 -0.124
H 1.265 2.252 0.395
H -0.129 -2.651 -0.356
H 1.560 -0.842 -1.507
H -1.102 0.834 0.690
C -0.045 0.612 0.874
H -0.874 -0.784 -3.306
C 0.289 1.122 2.280
H 1.685 0.782 -0.419
S -0.722 0.415 3.594
C -0.115 -0.231 -2.746
H 0.747 -1.463 3.361
H 0.611 0.122 -3.484
C -0.802 0.967 -2.102
H -0.887 -1.939 3.844
H 0.771 -2.127 -2.359
H 0.138 2.200 2.322
C -0.315 -1.308 3.167
H 1.209 -1.117 0.971
N -0.595 -1.667 1.806
H -1.298 -1.414 -0.728
C 0.103 1.938 -1.354
C 0.145 -0.918 0.785
H -1.314 1.525 -2.889
C -0.231 -1.582 -0.544

Structure: C1CCC[C@@H]2NCSC[C@H]2CC1